# Effects of one substituent (computed, isolated molecules, 298.15 K, machine-learned potential, ±0.5 kcal/mol)

## Bond dissociation enthalpy

substituent: molecule; product; bond dissociation enthalpy (kcal/mol)
- vinyl: C=Cc1cccc(CCC=O)c1; [CH2]c1cccc(C=C)c1 + [CH2]C=O; 70.9
- ethyl: CCc1cccc(CCC=O)c1; [CH2]c1cccc(CC)c1 + [CH2]C=O; 70.9
- methoxy: COc1cccc(CCC=O)c1; [CH2]c1cccc(OC)c1 + [CH2]C=O; 71.1
- hydroxy: O=CCCc1cccc(O)c1; [CH2]C=O + [CH2]c1cccc(O)c1; 71.2
- benzyl: O=CCCc1cccc(Cc2ccccc2)c1; [CH2]C=O + [CH2]c1cccc(Cc2ccccc2)c1; 70.9
- formyl: O=CCCc1cccc(C=O)c1; [CH2]C=O + [CH2]c1cccc(C=O)c1; 71.3
- ethynyl: C#Cc1cccc(CCC=O)c1; C#Cc1cccc([CH2])c1 + [CH2]C=O; 71.1
- trifluoromethyl: O=CCCc1cccc(C(F)(F)F)c1; [CH2]C=O + [CH2]c1cccc(C(F)(F)F)c1; 71.2

substituent: molecule; product; bond dissociation enthalpy (kcal/mol)
- isopropyl: CC(C)c1nccc(S)n1; CC(C)c1n[c]cc(S)n1 + [H]; 106.6
- hydroxymethyl: OCc1nccc(S)n1; OCc1n[c]cc(S)n1 + [H]; 108.0
- vinyl: C=Cc1nccc(S)n1; C=Cc1n[c]cc(S)n1 + [H]; 106.7
- fluoro: Fc1nccc(S)n1; Fc1n[c]cc(S)n1 + [H]; 108.6
- methoxy: COc1nccc(S)n1; COc1n[c]cc(S)n1 + [H]; 107.5
- methylsulfonyl: CS(=O)(=O)c1nccc(S)n1; CS(=O)(=O)c1n[c]cc(S)n1 + [H]; 108.7
- H: Sc1ccncn1; Sc1c[c]ncn1 + [H]; 107.3
- trifluoromethyl: FC(F)(F)c1nccc(S)n1; FC(F)(F)c1n[c]cc(S)n1 + [H]; 108.4

## Proton affinity

substituent: molecule; product; proton affinity (kcal/mol)
- nitro: C=C(C)C(O)C(=O)C[N+](=O)[O-]; C=C(C)C(O)C(=[OH+])C[N+](=O)[O-]; 193.1
- hydroxy: C=C(C)C(O)C(=O)CO; C=C(C)C(O)C(=[OH+])CO; 198.7
- 4-(trifluoromethyl)phenyl: C=C(C)C(O)C(=O)Cc1ccc(C(F)(F)F)cc1; C=C(C)C(O)C(=[OH+])Cc1ccc(C(F)(F)F)cc1; 200.7
- 4-chlorophenyl: C=C(C)C(O)C(=O)Cc1ccc(Cl)cc1; C=C(C)C(O)C(=[OH+])Cc1ccc(Cl)cc1; 202.4
- fluoromethyl: C=C(C)C(O)C(=O)CCF; C=C(C)C(O)C(=[OH+])CCF; 199.5
- carboxymethyl: C=C(C)C(O)C(=O)CCC(=O)O; C=C(C)C(O)C(=[OH+])CCC(=O)O; 207.0
- cyclopropyl: C=C(C)C(O)C(=O)CC1CC1; C=C(C)C(O)C(=[OH+])CC1CC1; 204.6
- dihydroxyboryl: C=C(C)C(O)C(=O)CB(O)O; C=C(C)C(O)C(=[OH+])CB(O)O; 208.1